Proton affinities of C#Cc1cccc(C(=O)OCOC)c1 (calculated, gas phase, 298.15 K, ±0.6 kcal/mol)

ion formed: atom, proton affinity (kcal/mol)
C#Cc1cccc(C(=[OH+])OCOC)c1: O, 206.9